Conformers (calculated, isolated molecules, atoms numbered as in the SMILES, hydrogens last, ±0.004 eV)

CC[C@H](N)C(=O)NCS

| conformer | shape | relative energy (eV) |
| --- | --- | --- |
| 1 | C1-C2-C3-N4 60°; C2-C3-N4-H16 76°; C2-C3-C5-O6 -35°; C3-C5-N7-C8 -176°; C5-N7-C8-S9 75° | 0.000 |
| 2 | C1-C2-C3-N4 -69°; C2-C3-N4-H16 41°; C2-C3-C5-O6 -79°; C3-C5-N7-C8 176°; C5-N7-C8-S9 -75° | 0.001 |
| 3 | C1-C2-C3-N4 -172°; C2-C3-N4-H16 48°; C2-C3-C5-O6 -81°; C3-C5-N7-C8 -170°; C5-N7-C8-S9 75° | 0.006 |
| 4 | C1-C2-C3-N4 60°; C2-C3-N4-H16 164°; C2-C3-C5-O6 100°; C3-C5-N7-C8 169°; C5-N7-C8-S9 -74° | 0.088 |

CC[C@H](N)C(=O)NCS(C)(=O)=O

| conformer | shape | relative energy (eV) |
| --- | --- | --- |
| 1 | C1-C2-C3-N4 -64°; C2-C3-N4-H19 -38°; C2-C3-C5-O6 -39°; C3-C5-N7-C8 -178°; C5-N7-C8-S9 95°; hydrogen bond N7-H···N4 2.11 Å | 0.000 |
| 2 | C1-C2-C3-N4 -173°; C2-C3-N4-H19 45°; C2-C3-C5-O6 -82°; C3-C5-N7-C8 -173°; C5-N7-C8-S9 97° | 0.005 |
| 3 | C1-C2-C3-N4 -64°; C2-C3-N4-H19 83°; C2-C3-C5-O6 -43°; C3-C5-N7-C8 176°; C5-N7-C8-S9 -96° | 0.008 |
| 4 | C1-C2-C3-N4 -158°; C2-C3-N4-H19 73°; C2-C3-C5-O6 -35°; C3-C5-N7-C8 176°; C5-N7-C8-S9 -97° | 0.072 |

CC[C@H](N)C(=O)NCc1ccc(N)cc1

| conformer | shape | relative energy (eV) |
| --- | --- | --- |
| 1 | C1-C2-C3-N4 -66°; C2-C3-N4-H22 164°; C2-C3-C5-O6 -74°; C3-C5-N7-C8 -170°; C5-N7-C8-C9 86° | 0.000 |
| 2 | C1-C2-C3-N4 -177°; C2-C3-N4-H22 168°; C2-C3-C5-O6 -85°; C3-C5-N7-C8 -168°; C5-N7-C8-C9 84° | 0.008 |
| 3 | C1-C2-C3-N4 -68°; C2-C3-N4-H22 162°; C2-C3-C5-O6 -77°; C3-C5-N7-C8 179°; C5-N7-C8-C9 -95° | 0.010 |
| 4 | C1-C2-C3-N4 -63°; C2-C3-N4-H22 -39°; C2-C3-C5-O6 -38°; C3-C5-N7-C8 -178°; C5-N7-C8-C9 95°; hydrogen bond N7-H···N4 2.12 Å | 0.015 |
| 5 | C1-C2-C3-N4 -67°; C2-C3-N4-H22 164°; C2-C3-C5-O6 -75°; C3-C5-N7-C8 -175°; C5-N7-C8-C9 -170° | 0.039 |